# Computed geometry and vibrations (gas phase, Å, at the energy minimum)

## CCO[C@@]1(O)OCC[C@@]2(Cl)S[C@@H](CC/C=N\O)C[C@@]12N, C12H21ClN2O4S

41
CCO[C@@]1(O)OCC[C@@]2(Cl)S[C@@H](CC/C=N\O)C[C@@]12N C12H21ClN2O4S
C 2.737 -3.034 1.274
C 2.097 -1.942 2.095
O 1.087 -1.343 1.277
C 0.331 -0.363 1.906
O -0.269 -0.823 3.068
O 1.192 0.683 2.235
C 0.514 1.802 2.797
C -0.393 2.414 1.749
C -1.418 1.397 1.253
Cl -2.673 1.220 2.529
S -2.256 1.959 -0.269
C -1.217 0.945 -1.385
C -0.669 1.776 -2.536
C 0.073 0.918 -3.570
C -0.866 0.023 -4.315
N -1.052 -1.231 -4.161
O -0.231 -1.759 -3.146
C -0.134 0.330 -0.502
C -0.748 0.054 0.871
N -1.737 -1.020 0.852
H 1.998 -3.780 0.988
H 3.182 -2.623 0.370
H 3.518 -3.526 1.852
H 2.824 -1.183 2.380
H 1.638 -2.340 2.999
H -1.110 -1.209 2.774
H -0.045 1.495 3.681
H 1.292 2.503 3.089
H -0.920 3.285 2.136
H 0.209 2.738 0.900
H -1.855 0.155 -1.784
H 0.009 2.532 -2.135
H -1.485 2.310 -3.027
H 0.551 1.580 -4.293
H 0.850 0.327 -3.090
H -1.503 0.451 -5.080
H -0.430 -2.697 -3.202
H 0.243 -0.593 -0.934
H 0.708 1.017 -0.399
H -1.416 -1.765 0.247
H -2.628 -0.685 0.507

Harmonic vibrations (cm^-1): 25, 29, 35, 58, 71, 95, 107, 127, 144, 158, 191, 225, 255, 255, 269, 283, 292, 303, 311, 324, 325, 350, 372, 382, 383, 401, 434, 437, 476, 499, 559, 580, 586, 599, 621, 654, 662, 718, 734, 790, 822, 825, 854, 861, 863, 889, 917, 917, 936, 943, 973, 993, 1000, 1029, 1048, 1085, 1089, 1104, 1112, 1122, 1130, 1141, 1144, 1166, 1184, 1192, 1213, 1218, 1230, 1257, 1269, 1288, 1296, 1304, 1322, 1333, 1349, 1357, 1368, 1372, 1394, 1395, 1397, 1401, 1427, 1439, 1471, 1491, 1494, 1495, 1507, 1510, 1511, 1541, 1640, 1712, 3034, 3046, 3055, 3056, 3060, 3061, 3068, 3070, 3086, 3100, 3116, 3127, 3127, 3132, 3132, 3136, 3167, 3496, 3588, 3659, 3842
Zero-point energy: 213.9 kcal/mol
Entropy at 298.15 K (vibrations below 60 cm^-1 counted as 60): 617.1 J/(mol K)
Rotational constants (GHz): 0.355, 0.243, 0.174

## CCO[C@@]1(O)OCC[C@@]2(Cl)S[C@H](CC/C=N/O)C[C@]12N, C12H21ClN2O4S

41
CCO[C@@]1(O)OCC[C@@]2(Cl)S[C@H](CC/C=N/O)C[C@]12N C12H21ClN2O4S
C -1.848 -3.687 -1.982
C -0.843 -3.547 -0.867
O -0.443 -2.171 -0.841
C 0.456 -1.834 0.146
O -0.129 -2.144 1.369
O 1.626 -2.589 -0.080
C 2.757 -2.245 0.707
C 3.183 -0.788 0.527
C 1.992 0.100 0.816
Cl 1.634 -0.069 2.629
S 2.140 1.855 0.489
C 0.307 2.064 0.325
C -0.238 2.971 1.421
C -1.743 3.219 1.271
C -2.069 3.929 0.000
N -2.739 3.330 -0.902
O -2.912 4.158 -2.023
C -0.326 0.656 0.329
C 0.775 -0.328 -0.046
N 1.205 -0.201 -1.438
H -2.182 -4.722 -2.051
H -1.406 -3.403 -2.935
H -2.714 -3.055 -1.799
H -1.278 -3.812 0.096
H 0.034 -4.170 -1.040
H 0.360 -1.711 2.078
H 3.550 -2.907 0.369
H 2.563 -2.459 1.761
H 3.480 -0.617 -0.505
H 4.012 -0.558 1.193
H 0.154 2.537 -0.645
H 0.295 3.925 1.402
H -0.037 2.513 2.390
H -2.292 2.278 1.293
H -2.084 3.821 2.114
H -1.713 4.945 -0.168
H -3.441 3.609 -2.605
H -1.147 0.600 -0.384
H -0.719 0.431 1.319
H 0.541 -0.694 -2.020
H 1.236 0.770 -1.714

Harmonic vibrations (cm^-1): 21, 27, 38, 58, 70, 100, 116, 128, 146, 186, 197, 215, 245, 255, 261, 265, 282, 291, 310, 331, 341, 359, 366, 371, 383, 389, 394, 401, 461, 480, 489, 493, 548, 557, 563, 601, 621, 690, 729, 756, 796, 824, 841, 860, 867, 884, 916, 927, 946, 958, 961, 983, 1014, 1045, 1054, 1064, 1078, 1100, 1113, 1121, 1128, 1131, 1156, 1166, 1190, 1197, 1214, 1219, 1234, 1245, 1267, 1278, 1282, 1293, 1306, 1311, 1346, 1356, 1364, 1370, 1390, 1394, 1406, 1414, 1444, 1445, 1462, 1484, 1494, 1495, 1500, 1511, 1518, 1540, 1631, 1704, 3038, 3039, 3048, 3049, 3062, 3065, 3071, 3076, 3092, 3103, 3109, 3114, 3121, 3127, 3129, 3137, 3142, 3517, 3611, 3748, 3844
Zero-point energy: 213.0 kcal/mol
Entropy at 298.15 K (vibrations below 60 cm^-1 counted as 60): 621.8 J/(mol K)
Rotational constants (GHz): 0.371, 0.214, 0.161